Calculated acidities (gas phase, 298.15 K, machine-learned potential, ±0.03 eV)

NC(=O)c1ccc(N[N+](=O)[O-])cc1

ion formed,atom,deprotonation enthalpy (eV)
NC(=O)c1ccc([N-][N+](=O)[O-])cc1,N,14.099
[NH-]C(=O)c1ccc(N[N+](=O)[O-])cc1,N,15.041

O=C(Cc1ccc(F)cc1)N=Cc1ccncc1

ion formed,atom,deprotonation enthalpy (eV)
O=C([CH-]c1ccc(F)cc1)N=Cc1ccncc1,C,14.554

C#Cc1cc2ccc(NC(C)=O)cc2o1

ion formed,atom,deprotonation enthalpy (eV)
C#Cc1cc2ccc([N-]C(C)=O)cc2o1,N,14.889
[C-]#Cc1cc2ccc(NC(C)=O)cc2o1,C,15.703
C#Cc1cc2ccc(NC([CH2-])=O)cc2o1,C,15.763

Sc1cncnn1

ion formed,atom,deprotonation enthalpy (eV)
[S-]c1cncnn1,S,14.153